**Heats of reaction (computed, isolated molecules, 298.15 K, from a machine-learned potential, ±0.7 kcal/mol)**

| reaction | heat of reaction (kcal/mol) |
| --- | --- |
| CC(C)(C)C1CCCC(O)N1 + methane, C ⇌ isobutane, CC(C)C + CC1CCCC(O)N1 | 2.6 |
| CC(C)(C)C1CCCC(O)N1 + methane, C ⇌ ethane, CC + CC(C)C1CCCC(O)N1 | 4.4 |
| CC(C)(C)C1CCCC(O)N1 + chlorine, ClCl ⇌ CC(C)(C)C1NC(O)CCC1Cl + hydrogen chloride, Cl | -30.2 |
| CC(C)(C)C1CCCC(O)N1 + chlorine, ClCl ⇌ CC(C)(C)C1CCCC(O)(Cl)N1 + hydrogen chloride, Cl | -36.9 |
| C=CCOC(=O)COC(F)(F)F + bromine, BrBr ⇌ O=C(COC(F)(F)F)OCC(Br)CBr | -28.7 |
| C=CCOC(=O)COC(F)(F)F + hydrogen, [H][H] ⇌ CCCOC(=O)COC(F)(F)F | -32.0 |
| C=CCOC(=O)COC(F)(F)F + water, O ⇌ allyl alcohol, C=CCO + O=C(O)COC(F)(F)F | 4.3 |
| C=CCOC(=O)COC(F)(F)F + methane, C ⇌ propene, C=CC + COC(=O)COC(F)(F)F | 3.7 |
| Cc1c[nH]c(C(=O)O)n1 + nitric acid, O[N+](=O)[O-] ⇌ Cc1nc(C(=O)O)[nH]c1[N+](=O)[O-] + water, O | -26.0 |
| Cc1c[nH]c(C(=O)O)n1 + methylamine, CN ⇌ CNC(=O)c1nc(C)c[nH]1 + water, O | -10.4 |
| Cc1c[nH]c(C(=O)O)n1 ⇌ Cc1c[nH]cn1 + carbon dioxide, O=C=O | -1.4 |
| Cc1c[nH]c(C(=O)O)n1 + chlorine, ClCl ⇌ O=C(O)c1nc(CCl)c[nH]1 + hydrogen chloride, Cl | -25.7 |
| Oc1nc(-c2ccccc2)c[nH]1 + chlorine, ClCl ⇌ Oc1nc(-c2ccc(Cl)cc2)c[nH]1 + hydrogen chloride, Cl | -29.7 |
| Oc1nc(-c2ccccc2)c[nH]1 + chlorine, ClCl ⇌ Oc1nc(-c2ccccc2)c(Cl)[nH]1 + hydrogen chloride, Cl | -25.4 |
| Oc1nc(-c2ccccc2)c[nH]1 + nitric acid, O[N+](=O)[O-] ⇌ O=[N+]([O-])c1ccccc1-c1c[nH]c(O)n1 + water, O | -26.1 |
| Oc1nc(-c2ccccc2)c[nH]1 + nitric acid, O[N+](=O)[O-] ⇌ O=[N+]([O-])c1cccc(-c2c[nH]c(O)n2)c1 + water, O | -31.6 |